## Computed isomers of C11H11FO (gas phase, 298.15 K, machine-learned potential, ±1 kJ/mol)

isomer,relative enthalpy (kJ/mol)
CC(=O)C/C=C/c1cccc(F)c1,0
CC(=O)C/C=C\c1cccc(F)c1,7